Relaxed molecules, computed positions (Å). Atoms in the order of the SMILES, hydrogens last

## CC(=O)O/N=C\CC#N

Bonds of each atom but hydrogen, with their lengths:
C1: C2 1.497, H10 1.087, H11 1.086, H12 1.084
C2: C1 1.497, O3 1.193, O4 1.385
O3: C2 1.193
O4: C2 1.385, N5 1.406
N5: O4 1.406, C6 1.275
C6: N5 1.275, C7 1.503, H13 1.082
C7: C6 1.503, C8 1.461, H14 1.090, H15 1.090
C8: C7 1.461, N9 1.155
N9: C8 1.155

N5=C6 Z: O4 and C7 on the same side

15
CC(=O)O/N=C\CC#N
C -0.805 0.190 -2.661
C 0.260 -0.601 -1.968
O 1.019 -1.363 -2.484
O 0.385 -0.444 -0.598
N -0.521 0.478 -0.046
C -0.336 0.551 1.213
C 0.692 -0.241 1.972
C 0.662 0.064 3.400
N 0.617 0.321 4.525
H -1.784 -0.060 -2.260
H -0.656 1.254 -2.501
H -0.752 -0.050 -3.717
H -0.989 1.241 1.730
H 1.685 -0.033 1.573
H 0.520 -1.307 1.821

## C=C[C@@H](CCO)O/C=C/OC(F)(F)F

Bonds of each atom but hydrogen, with their lengths:
C1: C2 1.331, H15 1.082, H16 1.080
C2: C1 1.331, C3 1.498, H17 1.084
C3: C2 1.498, C4 1.520, O7 1.435, H18 1.092
C4: C3 1.520, C5 1.512, H19 1.092, H20 1.091
C5: C4 1.512, O6 1.425, H21 1.092, H22 1.092
O6: C5 1.425, H23 0.957
O7: C3 1.435, C8 1.348
C8: O7 1.348, C9 1.333, H24 1.080
C9: C8 1.333, O10 1.401, H25 1.076
O10: C9 1.401, C11 1.344
C11: O10 1.344, F12 1.320, F13 1.337, F14 1.333
F12: C11 1.320
F13: C11 1.337
F14: C11 1.333

C3 [C@@H]: H18, C4, O7 clockwise seen from C2
C8=C9 E: O7 and O10 on opposite sides

25
C=C[C@@H](CCO)O/C=C/OC(F)(F)F
C -2.201 0.467 -1.183
C -1.306 -0.509 -1.054
C -0.552 -0.781 0.212
C -1.021 -2.065 0.877
C -0.352 -2.305 2.211
O -0.732 -1.236 3.073
O 0.843 -0.978 -0.060
C 1.577 0.111 -0.363
C 1.166 1.377 -0.431
O 2.149 2.351 -0.651
C 1.968 3.088 -1.760
F 2.922 4.000 -1.803
F 0.787 3.715 -1.766
F 2.026 2.362 -2.876
H -2.402 1.151 -0.369
H -2.757 0.606 -2.098
H -1.105 -1.189 -1.874
H -0.664 0.048 0.914
H -0.822 -2.905 0.209
H -2.100 -1.999 1.024
H -0.682 -3.263 2.619
H 0.732 -2.334 2.086
H -0.253 -1.324 3.897
H 2.614 -0.131 -0.542
H 0.165 1.745 -0.292